## Computed electron affinities of radicals (isolated molecules, 298.15 K, machine-learned potential, ±2 kJ/mol)

radical	anion	electron affinity (kJ/mol)
[CH2]S(=O)C(Br)CCC(=O)O	[CH2-]S(=O)C(Br)CCC(=O)O	263.3
CS(=O)[C](Br)CCC(=O)O	CS(=O)[C-](Br)CCC(=O)O	237.6
CS(=O)C(Br)C[CH]C(=O)O	CS(=O)C(Br)C[CH-]C(=O)O	222.4
CS(=O)C(Br)CCC([O])=O	CS(=O)C(Br)CCC(=O)[O-]	380.4
[CH2]S(=O)C(Br)COc1ccccc1	[CH2-]S(=O)C(Br)COc1ccccc1	216.1
CS(=O)[C](Br)COc1ccccc1	CS(=O)[C-](Br)COc1ccccc1	228.3
[CH2]S(=O)CC(Br)B(O)O	[CH2-]S(=O)CC(Br)B(O)O	251.3
CS(=O)CC(Br)B([O])O	CS(=O)CC(Br)B([O-])O	369.7
[CH2]S(=O)CC(Br)Oc1ccccc1	[CH2-]S(=O)CC(Br)Oc1ccccc1	218.9
[CH2]C(=O)CC(Br)SC	[CH2-]C(=O)CC(Br)SC	222.0